Conformers (computed, gas phase, atoms numbered as in the SMILES, hydrogens last, from a machine-learned potential, ±0.004 eV)

**C=C[C@@H](CC(C)=O)C[C@@H](O)C=C**

{"conformer": "1", "shape": "C1-C2-C3-C4 118°; C2-C3-C4-C5 -158°; C3-C4-C5-C6 -162°; C2-C3-C8-C9 179°; C3-C8-C9-O10 75°", "relative_energy_ev": 0.000}
{"conformer": "2", "shape": "C1-C2-C3-C4 121°; C2-C3-C4-C5 -177°; C3-C4-C5-C6 54°; C2-C3-C8-C9 70°; C3-C8-C9-O10 61°", "relative_energy_ev": 0.014}
{"conformer": "3", "shape": "C1-C2-C3-C4 -14°; C2-C3-C4-C5 -60°; C3-C4-C5-C6 -45°; C2-C3-C8-C9 56°; C3-C8-C9-O10 54°", "relative_energy_ev": 0.053}
{"conformer": "4", "shape": "C1-C2-C3-C4 113°; C2-C3-C4-C5 -65°; C3-C4-C5-C6 118°; C2-C3-C8-C9 64°; C3-C8-C9-O10 -71°", "relative_energy_ev": 0.056}
{"conformer": "5", "shape": "C1-C2-C3-C4 -14°; C2-C3-C4-C5 -60°; C3-C4-C5-C6 -46°; C2-C3-C8-C9 57°; C3-C8-C9-O10 56°", "relative_energy_ev": 0.068}

**C=C[C@@H](CCO)C[C@H](O)C=C**

{"conformer": "1", "shape": "C1-C2-C3-C4 118°; C2-C3-C4-C5 -63°; C3-C4-C5-O6 -175°; C4-C5-O6-H20 -63°; C2-C3-C7-C8 63°", "relative_energy_ev": 0.000}
{"conformer": "2", "shape": "C1-C2-C3-C4 108°; C2-C3-C4-C5 62°; C3-C4-C5-O6 70°; C4-C5-O6-H20 172°; C2-C3-C7-C8 172°; hydrogen bond O9-H···O6 1.91 Å", "relative_energy_ev": 0.008}
{"conformer": "3", "shape": "C1-C2-C3-C4 124°; C2-C3-C4-C5 -171°; C3-C4-C5-O6 -67°; C4-C5-O6-H20 -28°; C2-C3-C7-C8 -61°; hydrogen bond O6-H···O9 1.95 Å", "relative_energy_ev": 0.017}
{"conformer": "4", "shape": "C1-C2-C3-C4 5°; C2-C3-C4-C5 71°; C3-C4-C5-O6 84°; C4-C5-O6-H20 -178°; C2-C3-C7-C8 161°; hydrogen bond O9-H···O6 1.88 Å", "relative_energy_ev": 0.026}
{"conformer": "5", "shape": "C1-C2-C3-C4 117°; C2-C3-C4-C5 -165°; C3-C4-C5-O6 48°; C4-C5-O6-H20 -79°; C2-C3-C7-C8 175°; hydrogen bond O6-H···O9 2.00 Å", "relative_energy_ev": 0.053}

**C=C[C@@H](CN)C[C@H](O)C=C**

{"conformer": "1", "shape": "C1-C2-C3-C4 118°; C2-C3-C4-N5 -167°; C3-C4-N5-H17 60°; C2-C3-C6-C7 167°; C3-C6-C7-O8 75°; hydrogen bond O8-H···N5 1.82 Å", "relative_energy_ev": 0.000}
{"conformer": "2", "shape": "C1-C2-C3-C4 114°; C2-C3-C4-N5 67°; C3-C4-N5-H17 172°; C2-C3-C6-C7 -177°; C3-C6-C7-O8 -56°", "relative_energy_ev": 0.133}
{"conformer": "3", "shape": "C1-C2-C3-C4 8°; C2-C3-C4-N5 73°; C3-C4-N5-H17 -179°; C2-C3-C6-C7 179°; C3-C6-C7-O8 -57°", "relative_energy_ev": 0.136}
{"conformer": "4", "shape": "C1-C2-C3-C4 125°; C2-C3-C4-N5 66°; C3-C4-N5-H17 76°; C2-C3-C6-C7 -179°; C3-C6-C7-O8 -56°", "relative_energy_ev": 0.143}
{"conformer": "5", "shape": "C1-C2-C3-C4 125°; C2-C3-C4-N5 -57°; C3-C4-N5-H17 -178°; C2-C3-C6-C7 65°; C3-C6-C7-O8 -175°", "relative_energy_ev": 0.144}

**C=C[C@@H](O)C[C@@H](C=C)c1ccc(C#N)cc1**

{"conformer": "1", "shape": "C1-C2-C3-O4 121°; C2-C3-O4-H21 -52°; C2-C3-C5-C6 -177°; C3-C5-C6-C7 178°; C5-C6-C7-C8 3°", "relative_energy_ev": 0.000}
{"conformer": "2", "shape": "C1-C2-C3-O4 -9°; C2-C3-O4-H21 -56°; C2-C3-C5-C6 178°; C3-C5-C6-C7 178°; C5-C6-C7-C8 2°", "relative_energy_ev": 0.018}
{"conformer": "3", "shape": "C1-C2-C3-O4 120°; C2-C3-O4-H21 -54°; C2-C3-C5-C6 65°; C3-C5-C6-C7 66°; C5-C6-C7-C8 -120°", "relative_energy_ev": 0.061}
{"conformer": "4", "shape": "C1-C2-C3-O4 6°; C2-C3-O4-H21 54°; C2-C3-C5-C6 177°; C3-C5-C6-C7 171°; C5-C6-C7-C8 131°", "relative_energy_ev": 0.068}
{"conformer": "5", "shape": "C1-C2-C3-O4 -6°; C2-C3-O4-H21 -58°; C2-C3-C5-C6 -55°; C3-C5-C6-C7 172°; C5-C6-C7-C8 4°", "relative_energy_ev": 0.130}